Vibrations (computed, gas phase, harmonic)

**ClCN1CCN=N1, C3H6ClN3**

Vibrational wavenumbers, cm⁻¹: 92, 130, 204, 349, 398, 556, 649, 693, 753, 874, 886, 933, 944, 1018, 1067, 1104, 1192, 1227, 1290, 1313, 1324, 1342, 1376, 1480, 1489, 1522, 1579, 3041, 3068, 3124, 3136, 3153, 3202
Zero-point energy: 2.759 eV
Entropy at 298.15 K (vibrations below 60 cm^-1 counted as 60): 340.8 J/(mol K)
Rotational constants (GHz): 4.997, 1.410, 1.346

**Clc1ccc(N2CCN=N2)cc1, C8H8ClN3**

Vibrational wavenumbers, cm⁻¹: 58, 62, 139, 148, 185, 291, 294, 337, 417, 456, 511, 522, 535, 639, 713, 723, 766, 822, 843, 880, 906, 939, 949, 980, 1004, 1021, 1030, 1101, 1112, 1124, 1136, 1190, 1199, 1256, 1303, 1320, 1331, 1353, 1393, 1446, 1488, 1527, 1538, 1558, 1625, 1651, 3016, 3070, 3123, 3150, 3202, 3209, 3217, 3233
Zero-point energy: 4.156 eV
Entropy at 298.15 K (vibrations below 60 cm^-1 counted as 60): 417.7 J/(mol K)
Rotational constants (GHz): 3.334, 0.363, 0.330

**FC(F)(F)[C@H]1CN=NN1, C3H4F3N3**

Vibrational wavenumbers, cm⁻¹: 67, 120, 195, 256, 347, 406, 522, 540, 575, 592, 679, 810, 853, 883, 963, 988, 1002, 1029, 1102, 1170, 1211, 1216, 1282, 1319, 1320, 1383, 1443, 1490, 1587, 3087, 3120, 3150, 3596
Zero-point energy: 2.374 eV
Entropy at 298.15 K (vibrations below 60 cm^-1 counted as 60): 360.7 J/(mol K)
Rotational constants (GHz): 3.180, 1.369, 1.238